Reaction energies, calculated (gas phase, 298.15 K, from a machine-learned potential, ±3 kJ/mol):

reaction: type, heat of reaction (kJ/mol), ΔG (kJ/mol)
O=C(OO)C1CCCC1 + methane (C) = methylcyclopentane (CC1CCCC1) + performic acid (O=COO): exchange of groups with methane, 47.1, 37.1
O=C(OO)C1CCCC1 + chlorine (ClCl) = O=C(OO)C1CCC(Cl)C1 + hydrogen chloride (Cl): chlorination of a saturated carbon, -132.4, -129.3
O=C(OO)C1CCCC1 + chlorine (ClCl) = O=C(OO)C1CCCC1Cl + hydrogen chloride (Cl): chlorination of a saturated carbon, -124.9, -122.4
O=C(OO)C1CCCC1 + hydrogen ([H][H]) = carboxycyclopentane (O=C(O)C1CCCC1) + water (O): reduction of the hydroperoxide with hydrogen, -324.4, -335.6